**Calculated effects of one substituent (isolated molecules, 298.15 K, ±2 kJ/mol)**

Bond dissociation enthalpy:

| substituent | molecule | product | bond dissociation enthalpy (kJ/mol) |
| --- | --- | --- | --- |
| bromo | CC(=O)Oc1ccc(Br)cn1 | CC(=O)Oc1c[c]c(Br)cn1 + [H] | 477 |
| chloro | CC(=O)Oc1ccc(Cl)cn1 | CC(=O)Oc1c[c]c(Cl)cn1 + [H] | 479 |
| acetyl | CC(=O)Oc1ccc(C(C)=O)cn1 | CC(=O)Oc1c[c]c(C(C)=O)cn1 + [H] | 471 |
| mercapto | CC(=O)Oc1ccc(S)cn1 | CC(=O)Oc1c[c]c(S)cn1 + [H] | 473 |
| nitro | CC(=O)Oc1ccc([N+](=O)[O-])cn1 | CC(=O)Oc1c[c]c([N+](=O)[O-])cn1 + [H] | 484 |
| carboxy | CC(=O)Oc1ccc(C(=O)O)cn1 | CC(=O)Oc1c[c]c(C(=O)O)cn1 + [H] | 478 |
| carbamoyl | CC(=O)Oc1ccc(C(N)=O)cn1 | CC(=O)Oc1c[c]c(C(N)=O)cn1 + [H] | 467 |
| amino | CC(=O)Oc1ccc(N)cn1 | CC(=O)Oc1c[c]c(N)cn1 + [H] | 473 |
| isopropyl | CC(=O)Oc1ccc(C(C)C)cn1 | CC(=O)Oc1c[c]c(C(C)C)cn1 + [H] | 469 |
| methoxy | COc1ccc(OC(C)=O)nc1 | COc1[c]cc(OC(C)=O)nc1 + [H] | 473 |
| methylthio | CSc1ccc(OC(C)=O)nc1 | CSc1[c]cc(OC(C)=O)nc1 + [H] | 471 |
| dimethylamino | CC(=O)Oc1ccc(N(C)C)cn1 | CC(=O)Oc1c[c]c(N(C)C)cn1 + [H] | 466 |
| methoxycarbonyl | COC(=O)c1ccc(OC(C)=O)nc1 | COC(=O)c1[c]cc(OC(C)=O)nc1 + [H] | 477 |
| ethyl | CCc1ccc(OC(C)=O)nc1 | CCc1[c]cc(OC(C)=O)nc1 + [H] | 470 |
| ethynyl | C#Cc1ccc(OC(C)=O)nc1 | C#Cc1[c]cc(OC(C)=O)nc1 + [H] | 477 |
| phenyl | CC(=O)Oc1ccc(-c2ccccc2)cn1 | CC(=O)Oc1c[c]c(-c2ccccc2)cn1 + [H] | 471 |
| methyl | CC(=O)Oc1ccc(C)cn1 | CC(=O)Oc1c[c]c(C)cn1 + [H] | 470 |
| benzyl | CC(=O)Oc1ccc(Cc2ccccc2)cn1 | CC(=O)Oc1c[c]c(Cc2ccccc2)cn1 + [H] | 473 |
| cyano | CC(=O)Oc1ccc(C#N)cn1 | CC(=O)Oc1c[c]c(C#N)cn1 + [H] | 479 |
| aminomethyl | CC(=O)Oc1ccc(CN)cn1 | CC(=O)Oc1c[c]c(CN)cn1 + [H] | 473 |
| tert-butyl | CC(=O)Oc1ccc(C(C)(C)C)cn1 | CC(=O)Oc1c[c]c(C(C)(C)C)cn1 + [H] | 465 |
| hydroxymethyl | CC(=O)Oc1ccc(CO)cn1 | CC(=O)Oc1c[c]c(CO)cn1 + [H] | 475 |
| hydroxy | CC(=O)Oc1ccc(O)cn1 | CC(=O)Oc1c[c]c(O)cn1 + [H] | 476 |
| cyclopropyl | CC(=O)Oc1ccc(C2CC2)cn1 | CC(=O)Oc1c[c]c(C2CC2)cn1 + [H] | 469 |
| formyl | CC(=O)Oc1ccc(C=O)cn1 | CC(=O)Oc1c[c]c(C=O)cn1 + [H] | 476 |
| fluoro | CC(=O)Oc1ccc(F)cn1 | CC(=O)Oc1c[c]c(F)cn1 + [H] | 482 |
| methylsulfonyl | CC(=O)Oc1ccc(S(C)(=O)=O)cn1 | CC(=O)Oc1c[c]c(S(C)(=O)=O)cn1 + [H] | 479 |
| trifluoromethyl | CC(=O)Oc1ccc(C(F)(F)F)cn1 | CC(=O)Oc1c[c]c(C(F)(F)F)cn1 + [H] | 478 |
| vinyl | C=Cc1ccc(OC(C)=O)nc1 | C=Cc1[c]cc(OC(C)=O)nc1 + [H] | 470 |
| acetoxy | CC(=O)Oc1ccc(OC(C)=O)nc1 | CC(=O)Oc1[c]cc(OC(C)=O)nc1 + [H] | 475 |
| acetamido | CC(=O)Nc1ccc(OC(C)=O)nc1 | CC(=O)Nc1[c]cc(OC(C)=O)nc1 + [H] | 475 |
| H | CC(=O)Oc1ccccn1 | CC(=O)Oc1c[c]ccn1 + [H] | 471 |

| substituent | molecule | product | bond dissociation enthalpy (kJ/mol) |
| --- | --- | --- | --- |
| bromo | CC(=O)NCNCBr | CC(=O)NCN[CH]Br + [H] | 406 |
| mercapto | CC(=O)NCNCS | CC(=O)NCN[CH]S + [H] | 389 |
| fluoro | CC(=O)NCNCF | CC(=O)NCN[CH]F + [H] | 422 |
| acetoxy | CC(=O)NCNCOC(C)=O | CC(=O)NCN[CH]OC(C)=O + [H] | 400 |
| methyl | CCNCNC(C)=O | C[CH]NCNC(C)=O + [H] | 384 |
| dimethylamino | CC(=O)NCNCN(C)C | CC(=O)NCN[CH]N(C)C + [H] | 390 |
| trifluoromethyl | CC(=O)NCNCC(F)(F)F | CC(=O)NCN[CH]C(F)(F)F + [H] | 385 |
| cyclopropyl | CC(=O)NCNCC1CC1 | CC(=O)NCN[CH]C1CC1 + [H] | 378 |
| aminomethyl | CC(=O)NCNCCN | CC(=O)NCN[CH]CN + [H] | 376 |
| acetyl | CC(=O)CNCNC(C)=O | CC(=O)[CH]NCNC(C)=O + [H] | 331 |
| amino | CC(=O)NCNCN | CC(=O)NCN[CH]N + [H] | 387 |
| acetamido | CC(=O)NCNCNC(C)=O | CC(=O)N[CH]NCNC(C)=O + [H] | 393 |
| methoxy | COCNCNC(C)=O | CO[CH]NCNC(C)=O + [H] | 397 |
| methylsulfonyl | CC(=O)NCNCS(C)(=O)=O | CC(=O)NCN[CH]S(C)(=O)=O + [H] | 375 |
| cyano | CC(=O)NCNCC#N | CC(=O)NCN[CH]C#N + [H] | 344 |
| carboxy | CC(=O)NCNCC(=O)O | CC(=O)NCN[CH]C(=O)O + [H] | 333 |
| isopropyl | CC(=O)NCNCC(C)C | CC(=O)NCN[CH]C(C)C + [H] | 382 |
| phenyl | CC(=O)NCNCc1ccccc1 | CC(=O)NCN[CH]c1ccccc1 + [H] | 340 |
| carbamoyl | CC(=O)NCNCC(N)=O | CC(=O)NCN[CH]C(N)=O + [H] | 361 |
| hydroxymethyl | CC(=O)NCNCCO | CC(=O)NCN[CH]CO + [H] | 392 |
| methoxycarbonyl | COC(=O)CNCNC(C)=O | COC(=O)[CH]NCNC(C)=O + [H] | 336 |
| tert-butyl | CC(=O)NCNCC(C)(C)C | CC(=O)NCN[CH]C(C)(C)C + [H] | 387 |
| chloro | CC(=O)NCNCCl | CC(=O)NCN[CH]Cl + [H] | 400 |
| benzyl | CC(=O)NCNCCc1ccccc1 | CC(=O)NCN[CH]Cc1ccccc1 + [H] | 378 |
| methylthio | CSCNCNC(C)=O | CS[CH]NCNC(C)=O + [H] | 372 |
| hydroxy | CC(=O)NCNCO | CC(=O)NCN[CH]O + [H] | 401 |
| nitro | CC(=O)NCNC[N+](=O)[O-] | CC(=O)NCN[CH][N+](=O)[O-] + [H] | 359 |

Proton affinity:

| substituent | molecule | product | proton affinity (kJ/mol) |
| --- | --- | --- | --- |
| 2-thienyl | CN(Cc1cccs1)C(=O)CC1CO1 | CN(Cc1cccs1)C(=[OH+])CC1CO1 | 945 |
| 2-furyl | CN(Cc1ccco1)C(=O)CC1CO1 | CN(Cc1ccco1)C(=[OH+])CC1CO1 | 944 |
| isopropyl | CC(C)CN(C)C(=O)CC1CO1 | CC(C)CN(C)C(=[OH+])CC1CO1 | 948 |
| chloromethyl | CN(CCCl)C(=O)CC1CO1 | CN(CCCl)C(=[OH+])CC1CO1 | 938 |
| cyano | CN(CC#N)C(=O)CC1CO1 | CN(CC#N)C(=[OH+])CC1CO1 | 896 |
| H | CN(C)C(=O)CC1CO1 | CN(C)C(=[OH+])CC1CO1 | 935 |